# Conformers, computed (isolated molecules, atoms numbered as in the SMILES, hydrogens last, from a machine-learned potential, ±0.004 eV)

## C#CC/C(C)=C/CCO

{"conformer": "1", "shape": "C2-C3-C4-C5 65°; C4-C6-C7-C8 -99°; C6-C7-C8-O9 62°; C7-C8-O9-H21 -56°", "energy_above_the_lowest_ev": 0.000}
{"conformer": "2", "shape": "C2-C3-C4-C5 -180°; C4-C6-C7-C8 -102°; C6-C7-C8-O9 63°; C7-C8-O9-H21 -54°", "energy_above_the_lowest_ev": 0.003}
{"conformer": "3", "shape": "C2-C3-C4-C5 -61°; C4-C6-C7-C8 -104°; C6-C7-C8-O9 63°; C7-C8-O9-H21 -52°", "energy_above_the_lowest_ev": 0.018}
{"conformer": "4", "shape": "C2-C3-C4-C5 179°; C4-C6-C7-C8 -95°; C6-C7-C8-O9 -58°; C7-C8-O9-H21 62°", "energy_above_the_lowest_ev": 0.060}
{"conformer": "5", "shape": "C2-C3-C4-C5 179°; C4-C6-C7-C8 104°; C6-C7-C8-O9 176°; C7-C8-O9-H21 180°", "energy_above_the_lowest_ev": 0.072}

## CC(C)(C)c1cscc1Cl

{"conformer": "1", "shape": "C1-C2-C5-C6 0°", "energy_above_the_lowest_ev": 0.000}
{"conformer": "2", "shape": "C1-C2-C5-C6 -180°", "energy_above_the_lowest_ev": 0.177}

## NC/N=C\F

{"conformer": "1", "shape": "H6-N1-C2-N3 58°; N1-C2-N3-C4 180°", "energy_above_the_lowest_ev": 0.000}
{"conformer": "2", "shape": "H6-N1-C2-N3 -61°; N1-C2-N3-C4 -150°", "energy_above_the_lowest_ev": 0.096}

## c1csc([C@H]2C[C@H]2C2CC2)c1

{"conformer": "1", "shape": "S3-C4-C5-C6 -148°; C6-C7-C8-C9 177°", "energy_above_the_lowest_ev": 0.000}
{"conformer": "2", "shape": "S3-C4-C5-C6 -145°; C6-C7-C8-C9 -63°", "energy_above_the_lowest_ev": 0.001}
{"conformer": "3", "shape": "S3-C4-C5-C6 26°; C6-C7-C8-C9 132°", "energy_above_the_lowest_ev": 0.104}

## O=C(NC(F)F)c1cnc[nH]1

{"conformer": "1", "shape": "O1-C2-N3-C4 1°; C2-N3-C4-F5 -122°; O1-C2-C7-C8 180°", "energy_above_the_lowest_ev": 0.000}
{"conformer": "2", "shape": "O1-C2-N3-C4 -165°; C2-N3-C4-F5 -98°; O1-C2-C7-C8 -162°", "energy_above_the_lowest_ev": 0.126}
{"conformer": "3", "shape": "O1-C2-N3-C4 -1°; C2-N3-C4-F5 -59°; O1-C2-C7-C8 -180°", "energy_above_the_lowest_ev": 0.201}
{"conformer": "4", "shape": "O1-C2-N3-C4 -5°; C2-N3-C4-F5 -95°; O1-C2-C7-C8 23°", "energy_above_the_lowest_ev": 0.232}

## CS(=O)(=O)[C@H]1C[C@@H]2N[C@]12CCn1nnc(F)n1

{"conformer": "1", "shape": "C1-S2-C5-C6 73°; N8-C9-C10-C11 -84°; C9-C10-C11-N12 55°; C10-C11-N12-N13 -93°", "energy_above_the_lowest_ev": 0.000}
{"conformer": "2", "shape": "C1-S2-C5-C6 73°; N8-C9-C10-C11 -86°; C9-C10-C11-N12 55°; C10-C11-N12-N13 90°", "energy_above_the_lowest_ev": 0.037}
{"conformer": "3", "shape": "C1-S2-C5-C6 73°; N8-C9-C10-C11 -63°; C9-C10-C11-N12 -68°; C10-C11-N12-N13 -102°", "energy_above_the_lowest_ev": 0.060}
{"conformer": "4", "shape": "C1-S2-C5-C6 73°; N8-C9-C10-C11 -80°; C9-C10-C11-N12 173°; C10-C11-N12-N13 -120°", "energy_above_the_lowest_ev": 0.170}
{"conformer": "5", "shape": "C1-S2-C5-C6 67°; N8-C9-C10-C11 71°; C9-C10-C11-N12 77°; C10-C11-N12-N13 83°", "energy_above_the_lowest_ev": 0.186}